Bond dissociation enthalpy by substituent, computed (gas phase, 298.15 K, machine-learned potential, ±0.02 eV)

substituent: molecule | product | bond dissociation enthalpy (eV)
- isopropyl: CCCNCC(C)C | CCC[N]CC(C)C + [H] | 4.032
- hydroxymethyl: CCCNCCO | CCC[N]CCO + [H] | 4.071
- methylsulfonyl: CCCNCS(C)(=O)=O | CCC[N]CS(C)(=O)=O + [H] | 4.107
- formyl: CCCNCC=O | CCC[N]CC=O + [H] | 4.116
- methoxy: CCCNCOC | CCC[N]COC + [H] | 4.161

- acetyl: CC(=O)COS(=O)(=O)c1ccccc1 | [CH2]C(C)=O + [O]S(=O)(=O)c1ccccc1 | 3.514
- acetamido: CC(=O)NCOS(=O)(=O)c1ccccc1 | [CH2]NC(C)=O + [O]S(=O)(=O)c1ccccc1 | 3.750
- cyanomethyl: N#CCCOS(=O)(=O)c1ccccc1 | [CH2]CC#N + [O]S(=O)(=O)c1ccccc1 | 3.849
- carboxymethyl: O=C(O)CCOS(=O)(=O)c1ccccc1 | [CH2]CC(=O)O + [O]S(=O)(=O)c1ccccc1 | 3.862
- ethyl: CCCOS(=O)(=O)c1ccccc1 | [CH2]CC + [O]S(=O)(=O)c1ccccc1 | 3.901